## Effects of one substituent (computed, gas phase, 298.15 K, from a machine-learned potential, ±0.02 eV)

### Bond dissociation enthalpy

substituent	molecule	product	bond dissociation enthalpy (eV)
methyl	CC(N)C(=O)NCO	CC([NH])C(=O)NCO + [H]	4.367
fluoro	NC(F)C(=O)NCO	[NH]C(F)C(=O)NCO + [H]	4.439
hydroxy	NC(O)C(=O)NCO	[NH]C(O)C(=O)NCO + [H]	4.450
methylsulfonyl	CS(=O)(=O)C(N)C(=O)NCO	CS(=O)(=O)C([NH])C(=O)NCO + [H]	4.453
acetamido	CC(=O)NC(N)C(=O)NCO	CC(=O)NC([NH])C(=O)NCO + [H]	4.493

substituent	molecule	product	bond dissociation enthalpy (eV)
acetyl	CC(=O)CC(N)CCO	CC(=O)CC(N)[CH]CO + [H]	4.335
tert-butyl	CC(C)(C)CC(N)CCO	CC(C)(C)CC(N)[CH]CO + [H]	4.337
phenyl	NC(CCO)Cc1ccccc1	NC([CH]CO)Cc1ccccc1 + [H]	4.341
carboxy	NC(CCO)CC(=O)O	NC([CH]CO)CC(=O)O + [H]	4.366
cyano	N#CCC(N)CCO	N#CCC(N)[CH]CO + [H]	4.395

### Loss of hydrogen from the alcohol

substituent	molecule	product	reaction enthalpy (eV)
dihydroxyboryl	N#CCCC(CO)B(O)O	N#CCCC(C=O)B(O)O + [H][H]	0.696
H	N#CCCCCO	N#CCCCC=O + [H][H]	0.703
4-aminophenyl	N#CCCC(CO)c1ccc(N)cc1	N#CCCC(C=O)c1ccc(N)cc1 + [H][H]	0.734
isopropenyl	C=C(C)C(CO)CCC#N	C=C(C)C(C=O)CCC#N + [H][H]	0.739
methoxy	COC(CO)CCC#N	COC(C=O)CCC#N + [H][H]	0.830